Electron affinities of radicals (calculated, gas phase, 298.15 K, ±0.5 kcal/mol):

{"radical": "[CH2]S(=O)(=O)c1nc(N(C)C)cs1", "anion": "[CH2-]S(=O)(=O)c1nc(N(C)C)cs1", "electron_affinity_kcal_per_mol": 60.1}
{"radical": "O=[N+]([O-])C[N]S(=O)(=O)c1cccc(Cl)c1", "anion": "O=[N+]([O-])C[N-]S(=O)(=O)c1cccc(Cl)c1", "electron_affinity_kcal_per_mol": 95.9}
{"radical": "CSc1cc(C([O])=O)oc1[N+](=O)[O-]", "anion": "CSc1cc(C(=O)[O-])oc1[N+](=O)[O-]", "electron_affinity_kcal_per_mol": 101.4}
{"radical": "[NH]S(=O)(=O)C1CC1", "anion": "[NH-]S(=O)(=O)C1CC1", "electron_affinity_kcal_per_mol": 73.5}
{"radical": "NS(=O)(=O)[C]1CC1", "anion": "NS(=O)(=O)[C-]1CC1", "electron_affinity_kcal_per_mol": 49.8}
{"radical": "[C]#CCNC(=O)C(N)OC", "anion": "[C-]#CCNC(=O)C(N)OC", "electron_affinity_kcal_per_mol": 78.2}
{"radical": "C#CC[N]C(=O)C(N)OC", "anion": "C#CC[N-]C(=O)C(N)OC", "electron_affinity_kcal_per_mol": 75.3}
{"radical": "C#CCNC(=O)[C](N)OC", "anion": "C#CCNC(=O)[C-](N)OC", "electron_affinity_kcal_per_mol": 24.3}
{"radical": "C#CCNC(=O)C([NH])OC", "anion": "C#CCNC(=O)C([NH-])OC", "electron_affinity_kcal_per_mol": 44.3}
{"radical": "[CH2]C(=O)N=CCC", "anion": "[CH2-]C(=O)N=CCC", "electron_affinity_kcal_per_mol": 46.1}
{"radical": "[NH]C(=O)c1ccnc(S)c1", "anion": "[NH-]C(=O)c1ccnc(S)c1", "electron_affinity_kcal_per_mol": 79.6}
{"radical": "NC(=O)c1ccnc([S])c1", "anion": "NC(=O)c1ccnc([S-])c1", "electron_affinity_kcal_per_mol": 66.6}
{"radical": "[CH2]C(=O)OCOC(=O)NCCc1ccccc1", "anion": "[CH2-]C(=O)OCOC(=O)NCCc1ccccc1", "electron_affinity_kcal_per_mol": 52.7}
{"radical": "CC(=O)OCOC(=O)[N]CCc1ccccc1", "anion": "CC(=O)OCOC(=O)[N-]CCc1ccccc1", "electron_affinity_kcal_per_mol": 72.4}